# Dissociation curves (calculated, gas phase, molecules kept rigid in the shapes that they have in contact, zero with the same shapes far apart, machine-learned potential, ±0.1 kcal/mol)

## acetate, CC(=O)[O-] and methyl formate, COC=O, O···H

| distance (Å) | interaction energy (kcal/mol) |
| --- | --- |
| 1.68 | -15.1 |
| 1.88 | -19.8 |
| 2.08 | -20.9 |
| 2.28 | -20.2 |
| 2.48 | -18.9 |
| 2.78 | -16.4 |
| 3.08 | -14.1 |
| 3.58 | -11.0 |
| 4.08 | -8.7 |
| 5.08 | -5.9 |
| 6.08 | -4.2 |
| 8.08 | -2.5 |

## C[C@@](N)(O)[SiH3] and ethylene, C=C, H···C

| distance (Å) | interaction energy (kcal/mol) |
| --- | --- |
| 2.14 | -1.5 |
| 2.34 | -2.9 |
| 2.54 | -3.2 |
| 2.74 | -3.0 |
| 2.94 | -2.7 |
| 3.24 | -2.0 |
| 3.54 | -1.5 |
| 4.04 | -0.8 |
| 4.54 | -0.5 |
| 5.54 | -0.2 |
| 6.54 | -0.1 |
| 8.54 | 0.0 |

## C#CCC(=N)O and methyl formate, COC=O, H···O

| distance (Å) | interaction energy (kcal/mol) |
| --- | --- |
| 1.42 | -2.9 |
| 1.62 | -7.8 |
| 1.82 | -8.8 |
| 2.02 | -8.3 |
| 2.22 | -7.2 |
| 2.52 | -5.5 |
| 2.82 | -4.0 |
| 3.32 | -2.4 |
| 3.82 | -1.5 |
| 4.82 | -0.6 |
| 5.82 | -0.3 |
| 7.82 | -0.1 |

## hydrosulfide, [SH-] and fluoromethane, CF, S···C

| distance (Å) | interaction energy (kcal/mol) |
| --- | --- |
| 2.96 | -7.2 |
| 3.16 | -8.8 |
| 3.36 | -9.2 |
| 3.56 | -8.9 |
| 3.76 | -8.4 |
| 4.06 | -7.5 |
| 4.36 | -6.5 |
| 4.86 | -5.2 |
| 5.36 | -4.1 |
| 6.36 | -2.8 |
| 7.36 | -2.0 |
| 9.36 | -1.2 |

## NCCCCBr and acetamide, CC(N)=O, N···H

| distance (Å) | interaction energy (kcal/mol) |
| --- | --- |
| 1.63 | -5.4 |
| 1.83 | -9.4 |
| 2.03 | -10.3 |
| 2.23 | -9.8 |
| 2.43 | -8.7 |
| 2.73 | -7.0 |
| 3.03 | -5.4 |
| 3.53 | -3.5 |
| 4.03 | -2.3 |
| 5.03 | -1.1 |
| 6.03 | -0.6 |
| 8.03 | -0.2 |

## C=C(C)CO and ammonia, N, H···N

| distance (Å) | interaction energy (kcal/mol) |
| --- | --- |
| 1.54 | -2.8 |
| 1.74 | -6.9 |
| 1.94 | -7.8 |
| 2.14 | -7.4 |
| 2.34 | -6.4 |
| 2.64 | -4.8 |
| 2.94 | -3.5 |
| 3.44 | -2.0 |
| 3.94 | -1.2 |
| 4.94 | -0.5 |
| 5.94 | -0.2 |
| 7.94 | -0.1 |